A distorted molecule, calculated positions (Å), displacements from the relaxed shape (Å), forces (eV/Å, ±0.009) and work on the way back, half of force times distance (eV). Atoms in the order of the SMILES, hydrogens last

CO[C@](O)(CCl)CCC#N:

atom,x (Å),y (Å),z (Å),dx (Å),dy (Å),dz (Å),Fx (eV/Å),Fy (eV/Å),Fz (eV/Å),work (eV)
C1,0.385,-0.529,-2.167,-0.035,-0.052,0.050,-2.199,3.907,-9.339,0.297
O2,0.728,0.337,-1.314,0.200,-0.151,-0.131,-1.736,5.018,6.169,0.957
C3,-0.755,0.345,-0.147,-0.239,-0.135,0.091,4.962,9.687,-4.473,1.450
O4,-1.813,0.702,-0.967,-0.040,0.108,-0.126,-0.554,-11.365,3.942,0.851
C5,-0.230,1.658,0.754,0.002,-0.008,0.077,-0.437,-2.220,0.031,-0.010
Cl6,-0.390,3.144,-0.160,0.114,-0.061,0.023,0.074,0.149,-0.061,0.001
C7,-0.469,-0.809,0.445,0.108,0.029,-0.092,-8.728,-5.768,1.088,0.605
C8,0.728,-1.340,0.981,-0.035,-0.030,-0.122,-0.086,1.122,6.382,0.405
C9,1.033,-0.592,2.322,-0.139,-0.015,0.021,3.164,3.360,4.299,0.200
N10,1.464,0.034,3.307,-0.004,0.020,0.058,-2.790,-3.827,-5.746,0.199
H11,0.913,0.060,-3.107,-0.265,0.279,-0.158,-0.027,-3.165,0.925,0.511
H12,0.520,-1.411,-1.762,-0.095,0.077,0.087,0.979,-5.546,0.203,0.251
H13,-0.689,-0.444,-2.780,-0.126,0.007,-0.099,1.517,-0.308,2.125,0.202
H14,-1.649,1.508,-1.127,0.203,0.008,0.037,1.598,9.851,-2.165,-0.162
H15,-1.031,1.621,1.522,-0.129,-0.034,-0.008,0.748,0.628,0.073,0.059
H16,0.830,1.577,1.224,0.029,-0.088,0.215,-2.092,-0.046,-1.155,0.152
H17,-1.392,-0.406,1.301,-0.071,0.338,-0.027,1.847,-2.662,-0.952,0.503
H18,-0.975,-1.669,-0.263,-0.026,-0.077,-0.109,0.769,1.791,1.867,0.181
H19,0.618,-2.315,1.431,-0.077,0.048,0.058,-0.049,-0.683,-0.959,0.042
H20,1.505,-1.153,0.377,-0.042,0.054,0.024,3.039,0.075,-2.251,0.089

Sum of the work: 6.783 eV. Energy above the relaxed shape: 7.805 eV